# Computed geometry (isolated molecules, Å, at the energy minimum)

## O=C[C@H]1CC[C@H](C(F)(F)F)[C@H](Br)C1, C8H10BrF3O

Rotational constants (GHz): 0.832, 0.426, 0.330

23
O=C[C@H]1CC[C@H](C(F)(F)F)[C@H](Br)C1 C8H10BrF3O
O 0.949 3.575 0.571
C 1.449 2.664 -0.042
C 0.747 1.380 -0.391
C 1.523 0.198 0.201
C 0.833 -1.126 -0.109
C -0.613 -1.092 0.374
C -1.281 -2.445 0.244
F -1.142 -2.997 -0.961
F -2.592 -2.376 0.507
F -0.748 -3.304 1.128
C -1.401 0.067 -0.229
Br -1.641 -0.116 -2.168
C -0.702 1.384 0.069
H 2.502 2.724 -0.376
H 0.784 1.292 -1.483
H 2.542 0.185 -0.186
H 1.593 0.325 1.286
H 0.846 -1.314 -1.183
H 1.360 -1.948 0.376
H -0.615 -0.900 1.453
H -2.417 0.073 0.150
H -1.248 2.208 -0.383
H -0.730 1.541 1.152

## O=C[C@H]1CC[C@@H](C(F)(F)F)[C@H](Br)C1, C8H10BrF3O

Rotational constants (GHz): 0.602, 0.509, 0.335

23
O=C[C@H]1CC[C@@H](C(F)(F)F)[C@H](Br)C1 C8H10BrF3O
O -0.938 1.213 3.198
C -0.596 1.761 2.179
C -0.613 1.124 0.816
C 0.781 1.208 0.188
C 0.782 0.592 -1.209
C 0.232 -0.836 -1.252
C 1.238 -1.864 -0.767
F 1.587 -1.718 0.519
F 0.758 -3.108 -0.899
F 2.365 -1.801 -1.485
C -1.095 -0.973 -0.499
Br -2.507 -0.185 -1.618
C -1.108 -0.312 0.869
H -0.226 2.804 2.200
H -1.295 1.726 0.203
H 1.098 2.249 0.119
H 1.498 0.695 0.832
H 1.785 0.607 -1.634
H 0.150 1.196 -1.861
H 0.065 -1.118 -2.292
H -1.389 -2.015 -0.430
H -0.461 -0.887 1.533
H -2.111 -0.358 1.289

## C=C[C@H]1CC[C@]2(F)CCC[C@H](C(C)=O)[C@H]12, C13H19FO

Rotational constants (GHz): 0.816, 0.570, 0.430

34
C=C[C@H]1CC[C@]2(F)CCC[C@H](C(C)=O)[C@H]12 C13H19FO
C 1.248 0.328 3.047
C 1.366 -0.405 1.941
C 1.166 0.100 0.546
C 2.388 -0.226 -0.366
C 1.865 -1.163 -1.460
C 0.410 -0.756 -1.601
F -0.341 -1.783 -2.187
C 0.226 0.483 -2.457
C -1.171 1.072 -2.329
C -1.473 1.393 -0.871
C -1.397 0.133 -0.018
C -1.711 0.421 1.440
C -2.151 -0.746 2.284
O -1.629 1.542 1.894
C -0.038 -0.578 -0.149
H 1.414 -0.102 4.024
H 0.965 1.371 2.999
H 1.633 -1.456 2.025
H 1.007 1.179 0.591
H 3.197 -0.678 0.205
H 2.782 0.692 -0.801
H 1.894 -2.203 -1.131
H 2.414 -1.086 -2.398
H 0.457 0.213 -3.488
H 0.962 1.230 -2.145
H -1.251 1.971 -2.939
H -1.904 0.358 -2.711
H -2.464 1.836 -0.766
H -0.767 2.135 -0.494
H -2.149 -0.578 -0.378
H -1.527 -1.620 2.101
H -2.117 -0.476 3.335
H -3.173 -1.009 2.008
H -0.130 -1.593 0.250

## C=C[C@H]1CC[C@]2(F)CCC[C@H](C(C)=O)[C@@H]12, C13H19FO

Rotational constants (GHz): 0.778, 0.621, 0.424

34
C=C[C@H]1CC[C@]2(F)CCC[C@H](C(C)=O)[C@@H]12 C13H19FO
C -2.797 -1.026 -1.441
C -1.622 -0.419 -1.608
C -0.300 -1.065 -1.327
C 0.694 -0.908 -2.518
C 1.953 -0.222 -1.957
C 1.428 0.545 -0.763
F 0.674 1.628 -1.282
C 2.396 1.125 0.239
C 1.625 1.760 1.397
C 0.628 0.787 2.025
C -0.351 0.216 0.981
C -1.273 -0.782 1.656
C -2.512 -0.226 2.304
O -1.010 -1.966 1.685
C 0.452 -0.430 -0.132
H -3.728 -0.522 -1.661
H -2.853 -2.046 -1.084
H -1.592 0.607 -1.963
H -0.481 -2.115 -1.104
H 0.922 -1.868 -2.976
H 0.244 -0.282 -3.287
H 2.680 -0.956 -1.607
H 2.444 0.432 -2.675
H 3.042 1.858 -0.247
H 3.031 0.316 0.609
H 1.090 2.636 1.027
H 2.323 2.109 2.159
H 1.166 -0.050 2.480
H 0.078 1.288 2.824
H -0.954 1.035 0.583
H -3.189 0.109 1.517
H -2.271 0.643 2.917
H -2.997 -0.989 2.905
H 1.058 -1.220 0.322

## C=C[C@H]1CC[C@]2(F)CCC[C@@H](C(C)=O)[C@@H]12, C13H19FO

Rotational constants (GHz): 0.750, 0.708, 0.453

34
C=C[C@H]1CC[C@]2(F)CCC[C@@H](C(C)=O)[C@@H]12 C13H19FO
C -2.466 -2.279 0.334
C -1.192 -1.896 0.424
C -0.710 -0.828 1.356
C 0.384 -1.369 2.330
C 1.652 -0.526 2.093
C 1.473 -0.009 0.678
F 1.693 -1.109 -0.166
C 2.354 1.120 0.197
C 1.860 1.629 -1.157
C 0.405 2.090 -1.080
C -0.559 0.969 -0.628
C -0.832 0.055 -1.821
C -2.229 0.137 -2.384
O 0.024 -0.618 -2.349
C -0.005 0.359 0.664
H -3.235 -1.816 0.940
H -2.771 -3.065 -0.342
H -0.439 -2.372 -0.193
H -1.573 -0.458 1.914
H 0.584 -2.415 2.101
H 0.051 -1.323 3.365
H 2.571 -1.100 2.191
H 1.700 0.320 2.780
H 2.318 1.925 0.936
H 3.386 0.773 0.134
H 2.483 2.459 -1.490
H 1.949 0.830 -1.893
H 0.084 2.482 -2.047
H 0.325 2.912 -0.363
H -1.516 1.432 -0.374
H -2.947 -0.172 -1.625
H -2.314 -0.496 -3.262
H -2.456 1.172 -2.648
H -0.052 1.186 1.384

## CO[C@@H]1C=C[C@H](N(C)C)C=C1, C9H15NO

Rotational constants (GHz): 2.105, 0.727, 0.699

26
CO[C@@H]1C=C[C@H](N(C)C)C=C1 C9H15NO
C 2.730 0.852 -0.617
O 2.079 1.676 -1.565
C 0.669 1.466 -1.637
C -0.011 1.849 -0.356
C -0.888 1.071 0.276
C -1.290 -0.299 -0.202
N -1.174 -1.351 0.820
C -2.153 -1.206 1.881
C 0.167 -1.454 1.370
C -0.533 -0.712 -1.428
C 0.336 0.069 -2.066
H 2.648 -0.205 -0.881
H 2.323 0.993 0.387
H 3.776 1.143 -0.625
H 0.358 2.162 -2.421
H 0.245 2.825 0.040
H -1.352 1.428 1.188
H -2.355 -0.272 -0.461
H -2.106 -2.081 2.528
H -1.991 -0.318 2.510
H -3.153 -1.149 1.454
H 0.890 -1.555 0.563
H 0.450 -0.583 1.979
H 0.223 -2.342 1.997
H -0.736 -1.716 -1.783
H 0.849 -0.288 -2.951